# Reaction thermochemistry (computed, gas phase, 298.15 K, machine-learned potential, ±3 kJ/mol)

| reaction | type | reaction enthalpy (kJ/mol) |
| --- | --- | --- |
| CN(C)c1cc(F)ccc1P(C)C + ClCl (chlorine) ⇌ CN(C)c1cc(F)c(Cl)cc1P(C)C + Cl (hydrogen chloride) | chlorination of the aromatic ring | -113 |
| CN(C)c1cc(F)ccc1P(C)C + ClCl (chlorine) ⇌ CN(C)c1cc(F)ccc1P(C)CCl + Cl (hydrogen chloride) | chlorination of a saturated carbon | -116 |
| CC(=O)NC(Cl)NC(=O)c1ccccc1 + C (methane) ⇌ CC (ethane) + O=CNC(Cl)NC(=O)c1ccccc1 | exchange of groups with methane | 41 |
| CC(=O)NC(Cl)NC(=O)c1ccccc1 + O (water) ⇌ CC(=O)NC(N)Cl + O=C(O)c1ccccc1 (benzoic acid) | hydrolysis of the C(=O)-N bond | 15 |
| C=CC=C=CCC(=C)C + O (water) ⇌ C=CC=C(O)CCC(=C)C | addition of water to the C=C bond | -108 |
| C=CC=C=CCC(=C)C + Br (hydrogen bromide) ⇌ C=CC(Br)C=CCC(=C)C | addition of hydrogen bromide to the C=C bond | -103 |
| NCOC(=O)C=COC(F)(F)F + Cl (hydrogen chloride) ⇌ NCOC(=O)C(Cl)COC(F)(F)F | addition of hydrogen chloride to the C=C bond | -37 |
| NCOC(=O)C=COC(F)(F)F + C (methane) ⇌ C=COC(F)(F)F + CC(=O)OCN | exchange of groups with methane | 18 |